Isomers of C19H25N3OS (computed, isolated molecules, 298.15 K, ±1 kcal/mol)

| isomer | relative enthalpy (kcal/mol) |
| --- | --- |
| O=C(N[C@H]1CCCCCN1)[C@H]1CCCc2cnc3ccsc3c2C1 | 0.0 |
| COc1ccnc(CC[C@H]2CCC[C@@H](CSc3ccccn3)C2)n1 | 13.6 |
| c1cc2c[nH]cc2nc1CO[C@H]1NCC[C@H]2S[C@@H]3CCCC[C@@H]3[C@H]21 | 25.2 |
| C=C(/N=C/[C@H]1S[C@H]2CCCCC[C@@H]2c2ccncc21)[C@]1(OC)CN1 | 74.7 |